Heats of reaction, computed (isolated molecules, 298.15 K, ±1.5 to 3 kJ/mol)

| reaction | type | ΔH (kJ/mol) | Gibbs energy of reaction (kJ/mol) | log10 K |
| --- | --- | --- | --- | --- |
| C=CCN=Cc1ccc(N)cc1 + hydrogen ([H][H]) = C=CCNCc1ccc(N)cc1 | hydrogenation of the C=N bond | -69 | -33 | 5.8 |
| C=CCN=Cc1ccc(N)cc1 + methane (C) = ethylene (C=C) + CCN=Cc1ccc(N)cc1 | exchange of groups with methane | 18 | 13 | -2.3 |
| C=CCN=Cc1ccc(N)cc1 + methane (C) = C=CCN=C + Cc1ccc(N)cc1 | exchange of groups with methane | 51 | 38 | -6.6 |
| C=CCN=Cc1ccc(N)cc1 + chlorine (ClCl) = C=CCN=Cc1ccc(N)cc1Cl + hydrogen chloride (Cl) | chlorination of the aromatic ring | -120 | -117 | 20.5 |
| C=NCC + chlorine (ClCl) = C=NC(C)Cl + hydrogen chloride (Cl) | chlorination of a saturated carbon | -139 | -136 | 23.8 |
| C=NCC + chlorine (ClCl) = C=NCCCl + hydrogen chloride (Cl) | chlorination of a saturated carbon | -119 | -117 | 20.5 |
| C=NCC + methane (C) = C=NC + ethane (CC) | exchange of groups with methane | 18 | 15 | -2.6 |
| C=NCC + hydrogen ([H][H]) = CCNC | hydrogenation of the C=N bond | -97 | -61 | 10.7 |
| C=NCC(=C)C + hydrogen chloride (Cl) = C=NCC(C)(C)Cl | addition of hydrogen chloride to the C=C bond | -77 | -29 | 5.1 |
| C=NCC(=C)C + hydrogen bromide (Br) = C=NCC(C)CBr | addition of hydrogen bromide to the C=C bond | -72 | -25 | 4.3 |
| C=NCC(=C)C + methane (C) = isobutene (C=C(C)C) + C=NC | exchange of groups with methane | 13 | 7 | -1.3 |
| C=NCC(=C)C + hydrogen ([H][H]) = C=NCC(C)C | hydrogenation of the C=C bond | -122 | -84 | 14.8 |